# Electron affinities of radicals (computed, isolated molecules, 298.15 K, ±3 kJ/mol)

radical: anion, electron affinity (kJ/mol)
CC(C)CC=Cc1cccc(C[NH])c1: CC(C)CC=Cc1cccc(C[NH-])c1, 102.4
CC(C)CC=Cc1cccc([NH])c1: CC(C)CC=Cc1cccc([NH-])c1, 166.0
CC(C)c1cccc(C=C[CH]S(C)(=O)=O)c1: CC(C)c1cccc(C=C[CH-]S(C)(=O)=O)c1, 212.8
CC(C)CC=Cc1cccc([O])c1: CC(C)CC=Cc1cccc([O-])c1, 226.8
[CH2]S(=O)(=O)c1cccc(C=CCC(C)C)c1: [CH2-]S(=O)(=O)c1cccc(C=CCC(C)C)c1, 229.9
[CH2]S(=O)(=O)CC=Cc1cccc(C(C)C)c1: [CH2-]S(=O)(=O)CC=Cc1cccc(C(C)C)c1, 238.6